# Geometry (computed, isolated molecules, Å, at the energy minimum)

## CS(=O)(=O)[C@]12CCN[C@H]1CCNC2, C8H16N2O2S

29
CS(=O)(=O)[C@]12CCN[C@H]1CCNC2
O -1.75 1.91 -0.14
H 1.30 -1.78 -2.25
H 1.66 0.45 -1.85
H 1.48 2.70 -1.24
H -2.55 -0.63 0.31
H 0.94 1.39 1.49
H -2.14 -1.12 2.68
O -0.75 1.34 -2.34
H 0.11 -3.00 -0.61
S -0.59 1.59 -0.93
H 2.47 -2.11 -0.96
C 0.24 0.20 -0.19
C 1.57 -0.10 -0.92
H 1.20 -0.34 1.63
C 0.48 0.42 1.32
C 0.53 2.95 -0.77
N -0.68 0.28 2.18
C -1.72 -1.30 0.57
H 0.66 3.20 0.28
H 0.06 3.77 -1.30
H -1.01 -1.03 -1.45
H -0.55 -1.78 2.32
H -1.36 0.99 1.93
H 2.41 0.17 -0.28
H -2.09 -2.33 0.46
C 1.53 -1.62 -1.19
C -0.60 -1.08 -0.43
C -1.29 -1.04 2.01
N 0.46 -2.09 -0.32

Rotational constants (GHz): 1.011, 0.749, 0.587

## CS(=O)(=O)[C@]12CCN[C@H]1CSCC2, C8H15NO2S2

28
CS(=O)(=O)[C@]12CCN[C@H]1CSCC2
C -1.01 0.87 -0.64
H -2.43 -1.87 0.08
H -0.16 -1.49 -1.86
O 1.47 0.43 -2.30
S 1.65 0.29 -0.88
H 2.26 -1.99 -1.13
H -0.76 -0.86 1.66
H 3.63 -0.85 -1.09
H 0.99 -0.94 1.62
H -2.60 0.29 0.46
C 0.19 0.99 2.16
C 2.69 -1.12 -0.63
O 2.21 1.38 -0.12
C 0.13 -0.31 1.36
C -0.48 -1.44 -0.81
H 0.18 0.76 3.23
H -1.85 2.80 -0.28
N -2.28 0.16 -0.49
S -1.25 2.03 1.87
H -0.83 1.06 -1.70
C -2.01 -1.27 -0.73
H -0.09 2.73 -0.11
C 0.06 -0.16 -0.17
H -0.13 -2.34 -0.30
C -1.02 2.20 0.08
H 1.09 1.55 1.93
H 2.83 -1.30 0.43
H -2.48 -1.60 -1.65

Rotational constants (GHz): 0.950, 0.604, 0.490

## CS(=O)(=O)[C@@]12CCN[C@H]1NCC2, C7H14N2O2S

26
CS(=O)(=O)[C@@]12CCN[C@H]1NCC2
H 0.10 -0.49 -2.83
C -0.49 0.35 -2.48
N -0.18 1.61 1.44
S -1.37 -0.09 -1.02
H 0.13 1.22 -2.28
H 2.96 -0.66 -0.20
H 2.33 1.53 -0.02
H 2.20 -0.43 -1.78
N 1.55 0.95 -0.30
C 2.02 -0.40 -0.70
H -0.73 2.06 0.72
O -2.06 -1.32 -1.30
C -0.18 -0.50 0.29
C 0.68 0.65 0.81
H 1.27 -2.06 0.52
H -0.55 -1.44 2.19
H -2.09 1.12 2.18
H -0.76 0.65 3.23
H 1.26 0.18 1.64
C -1.04 -0.72 1.54
O -2.13 1.06 -0.61
H 0.56 -2.04 -1.08
H -2.04 -1.11 1.31
C 0.90 -1.41 -0.27
C -1.09 0.71 2.20
H -1.28 0.58 -3.20

Rotational constants (GHz): 1.117, 0.989, 0.752